**Enthalpies of homolysis (computed, gas phase, 298.15 K, machine-learned potential, ±0.03 eV)**

CSCNC(=O)CN(C)C:

bond: radicals formed, enthalpy of homolysis (eV)
C-S: C[S] + [CH2]NC(=O)CN(C)C, 2.921
C-S: methyl radical ([CH3]) + CN(C)CC(=O)NC[S], 3.250
C-N: [CH2]C(=O)NCSC + C[N]C, 3.399
C-N: C[N]CC(=O)NCSC + methyl radical ([CH3]), 3.404
C-C: CSCN[C]=O + [CH2]N(C)C, 3.558
C-H: CSCNC(=O)[CH]N(C)C + hydrogen atom ([H]), 3.884
C-H: CS[CH]NC(=O)CN(C)C + hydrogen atom ([H]), 3.969
C-N: [CH2]SC + CN(C)CC([NH])=O, 4.045
C-H: [CH2]SCNC(=O)CN(C)C + hydrogen atom ([H]), 4.070
C-H: [CH2]N(C)CC(=O)NCSC + hydrogen atom ([H]), 4.081
C-N: CSC[NH] + CN(C)C[C]=O, 4.274
N-H: CSC[N]C(=O)CN(C)C + hydrogen atom ([H]), 4.825

CCCC(=O)Nc1cccc(OC)c1:

C-O: CCCC(=O)Nc1cccc([O])c1 + methyl radical ([CH3]), 2.851
C-N: CCC[C]=O + COc1cccc([NH])c1, 3.620
C-C: ethyl radical ([CH2]C) + [CH2]C(=O)Nc1cccc(OC)c1, 3.699
C-C: [CH2]CC + COc1cccc(N[C]=O)c1, 3.803
C-C: methyl radical ([CH3]) + [CH2]CC(=O)Nc1cccc(OC)c1, 3.911
C-H: CC[CH]C(=O)Nc1cccc(OC)c1 + hydrogen atom ([H]), 4.106
N-H: CCCC(=O)[N]c1cccc(OC)c1 + hydrogen atom ([H]), 4.199
C-H: [CH2]Oc1cccc(NC(=O)CCC)c1 + hydrogen atom ([H]), 4.250
C-H: C[CH]CC(=O)Nc1cccc(OC)c1 + hydrogen atom ([H]), 4.329
C-H: [CH2]CCC(=O)Nc1cccc(OC)c1 + hydrogen atom ([H]), 4.410
C-O: CCCC(=O)Nc1c[c]ccc1 + methoxy radical (C[O]), 4.448
C-N: CCCC([NH])=O + COc1c[c]ccc1, 4.801
C-H: CCCC(=O)Nc1[c]c(OC)ccc1 + hydrogen atom ([H]), 4.883
C-H: CCCC(=O)Nc1c[c]cc(OC)c1 + hydrogen atom ([H]), 4.890
C-H: CCCC(=O)Nc1[c]ccc(OC)c1 + hydrogen atom ([H]), 4.947
C-H: CCCC(=O)Nc1cc[c]c(OC)c1 + hydrogen atom ([H]), 4.969

CN(C)COC(=O)c1cccc([N+](=O)[O-])c1:

C-N: CN(C)COC(=O)c1c[c]ccc1 + O=[N+][O-], 3.172
C-N: methyl radical ([CH3]) + C[N]COC(=O)c1cccc([N+](=O)[O-])c1, 3.566
C-N: C[N]C + [CH2]OC(=O)c1cccc([N+](=O)[O-])c1, 3.659
C-O: [CH2]N(C)C + [O]C(=O)c1cccc([N+](=O)[O-])c1, 3.802
C-H: [CH2]N(C)COC(=O)c1cccc([N+](=O)[O-])c1 + hydrogen atom ([H]), 4.076
C-H: CN(C)[CH]OC(=O)c1cccc([N+](=O)[O-])c1 + hydrogen atom ([H]), 4.161
C-O: CN(C)C[O] + O=[C]c1cccc([N+](=O)[O-])c1, 4.418
C-C: CN(C)CO[C]=O + O=[N+]([O-])c1c[c]ccc1, 4.598
C-H: CN(C)COC(=O)c1c[c]cc([N+](=O)[O-])c1 + hydrogen atom ([H]), 4.932
C-H: CN(C)COC(=O)c1[c]ccc([N+](=O)[O-])c1 + hydrogen atom ([H]), 4.988
C-H: CN(C)COC(=O)c1cc[c]c([N+](=O)[O-])c1 + hydrogen atom ([H]), 5.016
C-H: CN(C)COC(=O)c1[c]c([N+](=O)[O-])ccc1 + hydrogen atom ([H]), 5.056

FC(F)(F)Nc1onc2c1CC1CCCC21:

C-N: F[C](F)F + [NH]c1onc2c1CC1CCCC21, 3.416
N-H: FC(F)(F)[N]c1onc2c1CC1CCCC21 + hydrogen atom ([H]), 3.663
C-H: FC(F)(F)Nc1onc2c1[CH]C1CCCC21 + hydrogen atom ([H]), 3.827
C-H: FC(F)(F)Nc1onc2c1CC1CCC[C]21 + hydrogen atom ([H]), 4.010
C-H: FC(F)(F)Nc1onc2c1CC1[CH]CCC21 + hydrogen atom ([H]), 4.194
C-H: FC(F)(F)Nc1onc2c1CC1C[CH]CC21 + hydrogen atom ([H]), 4.226
C-H: FC(F)(F)Nc1onc2c1CC1CC[CH]C21 + hydrogen atom ([H]), 4.241
C-H: FC(F)(F)Nc1onc2c1C[C]1CCCC12 + hydrogen atom ([H]), 4.312
C-N: [NH]C(F)(F)F + [c]1onc2c1CC1CCCC21, 4.847
C-F: fluorine atom ([F]) + F[C](F)Nc1onc2c1CC1CCCC21, 5.417

CN(C)C1CC(S(C)(=O)=O)CCC1=O:

C-N: C[N]C + CS(=O)(=O)C1C[CH]C(=O)CC1, 3.094
C-S: CN(C)C1CC([S](=O)=O)CCC1=O + methyl radical ([CH3]), 3.105
C-S: CN(C)C1C[CH]CCC1=O + C[S](=O)=O, 3.146
C-N: methyl radical ([CH3]) + C[N]C1CC(S(C)(=O)=O)CCC1=O, 3.363
C-H: CN(C)[C]1CC(S(C)(=O)=O)CCC1=O + hydrogen atom ([H]), 3.472
C-H: CN(C)C1CC(S(C)(=O)=O)C[CH]C1=O + hydrogen atom ([H]), 4.031
C-H: [CH2]N(C)C1CC(S(C)(=O)=O)CCC1=O + hydrogen atom ([H]), 4.069
C-H: CN(C)C1C[C](S(C)(=O)=O)CCC1=O + hydrogen atom ([H]), 4.180
C-H: CN(C)C1[CH]C(S(C)(=O)=O)CCC1=O + hydrogen atom ([H]), 4.281
C-H: CN(C)C1CC(S(C)(=O)=O)[CH]CC1=O + hydrogen atom ([H]), 4.303
C-H: [CH2]S(=O)(=O)C1CCC(=O)C(N(C)C)C1 + hydrogen atom ([H]), 4.523

FC(F)(F)C1CCCCC1C1CC1:

C-H: FC(F)(F)C1CCCC[C]1C1CC1 + hydrogen atom ([H]), 4.159
C-C: FC(F)(F)C1[CH]CCCC1 + [CH]1CC1, 4.212
C-H: FC(F)(F)[C]1CCCCC1C1CC1 + hydrogen atom ([H]), 4.281
C-H: FC(F)(F)C1CC[CH]CC1C1CC1 + hydrogen atom ([H]), 4.302
C-H: FC(F)(F)C1C[CH]CCC1C1CC1 + hydrogen atom ([H]), 4.303
C-C: F[C](F)F + [CH]1CCCCC1C1CC1, 4.308
C-H: FC(F)(F)C1CCC[CH]C1C1CC1 + hydrogen atom ([H]), 4.312
C-H: FC(F)(F)C1[CH]CCCC1C1CC1 + hydrogen atom ([H]), 4.325
C-H: FC(F)(F)C1CCCCC1[C]1CC1 + hydrogen atom ([H]), 4.606
C-H: FC(F)(F)C1CCCCC1C1[CH]C1 + hydrogen atom ([H]), 4.718
C-F: fluorine atom ([F]) + F[C](F)C1CCCCC1C1CC1, 5.471